## Dissociation curves of C=C[C@@H]1CS1 and benzene (c1ccccc1), S···C (computed, isolated molecules, molecules kept rigid in the shapes that they have in contact, zero with the same shapes far apart, from a machine-learned potential, ±0.4 kJ/mol)

| distance (Å) | interaction energy (kJ/mol) |
| --- | --- |
| 3.57 | -9.0 |
| 3.77 | -16.3 |
| 3.97 | -18.0 |
| 4.17 | -17.0 |
| 4.37 | -14.9 |
| 4.67 | -11.6 |
| 4.97 | -8.7 |
| 5.47 | -5.3 |
| 5.97 | -3.4 |
| 6.97 | -1.5 |
| 7.97 | -0.7 |
| 9.97 | -0.2 |